Conformers of NC[C@@H]1CC[C@H](O)CC1, computed (gas phase, atoms numbered as in the SMILES, hydrogens last, ±0.4 kJ/mol)

| conformer | shape | relative energy (kJ/mol) |
| --- | --- | --- |
| 1 | H10-N1-C2-C3 -73°; N1-C2-C3-C4 -174°; C5-C6-O7-H20 -178°; C2 on C3 equatorial; O7 on C6 axial | 0.0 |
| 2 | H10-N1-C2-C3 60°; N1-C2-C3-C4 62°; C5-C6-O7-H20 179°; C2 on C3 equatorial; O7 on C6 axial | 1.8 |
| 3 | H10-N1-C2-C3 63°; N1-C2-C3-C4 -62°; C5-C6-O7-H20 -64°; C2 on C3 equatorial; O7 on C6 axial | 3.1 |
| 4 | H10-N1-C2-C3 175°; N1-C2-C3-C4 -65°; C5-C6-O7-H20 49° | 21.6 |
| 5 | H10-N1-C2-C3 176°; N1-C2-C3-C4 -178°; C5-C6-O7-H20 175° | 22.5 |